## Calculated reaction thermochemistry (isolated molecules, 298.15 K, machine-learned potential, ±0.03 eV)

reaction	ΔH (eV)
O=[N+]([O-])c1csc([N+](=O)[O-])c1O + O = O=[N+]([O-])c1cscc1O + O[N+](=O)[O-]	0.982
O=[N+]([O-])c1csc(Cl)c1O + Cl = O=[N+]([O-])c1cscc1O + ClCl	1.019
Nc1cscc1O + 2 O = O=[N+]([O-])c1cscc1O + 3 [H][H]	4.589
O=[N+]([O-])c1c(O)csc1Cl + Cl = O=[N+]([O-])c1cscc1O + ClCl	0.902
O=[N+]([O-])c1scc(S)c1[N+](=O)[O-] + O = O=[N+]([O-])c1cscc1S + O[N+](=O)[O-]	0.723
Nc1cscc1S + 2 O = O=[N+]([O-])c1cscc1S + 3 [H][H]	4.884
O=[N+]([O-])c1csc(Cl)c1S + Cl = O=[N+]([O-])c1cscc1S + ClCl	1.108
O=[N+]([O-])c1csc([N+](=O)[O-])c1S + O = O=[N+]([O-])c1cscc1S + O[N+](=O)[O-]	1.079
Nc1cscc1[N+](=O)[O-] + 2 O = O=[N+]([O-])c1cscc1[N+](=O)[O-] + 3 [H][H]	5.256
O=[N+]([O-])c1csc([N+](=O)[O-])c1[N+](=O)[O-] + O = O=[N+]([O-])c1cscc1[N+](=O)[O-] + O[N+](=O)[O-]	0.776
O=[N+]([O-])c1csc(Cl)c1[N+](=O)[O-] + Cl = O=[N+]([O-])c1cscc1[N+](=O)[O-] + ClCl	0.953